Reaction energies, computed (isolated molecules, 298.15 K, machine-learned potential, ±4 kJ/mol)

reaction: heat of reaction (kJ/mol)
CS(=O)(=O)NC(=S)NOc1ccccc1 + ClCl = CS(=O)(=O)NC(=S)NOc1ccc(Cl)cc1 + Cl: -119
CS(=O)(=O)NC(=S)Nc1ccncc1 + O[N+](=O)[O-] = CS(=O)(=O)NC(=S)Nc1ccnc([N+](=O)[O-])c1 + O: -117